# Binding of pairs of molecules, calculated (isolated molecules, best geometry found, against the relaxed molecules far apart, from a machine-learned potential, ±0.1 kcal/mol)

pair: energy gained on contact (kcal/mol)
NC(=O)CCCl with CF: 4.0
C#C[C@@H](O)CC with ClC(Cl)Cl: 5.4
S with C#N: 2.7
C=C=CF with CC(N)=O: 5.9
C#N with NC(N)=O: 7.3
C[C@@H](F)C(N)=O with Nc1ccccc1: 8.4